**Bonds broken and formed (computed, isolated molecules, 298.15 K, bond dissociation enthalpies in kJ/mol, machine-learned potential, ±2 kJ/mol)**

SN1CCOC(Cl)C1 + chlorine, ClCl → SN1CC(Cl)OC(Cl)C1 + hydrogen chloride, Cl
Broken: C-H in SN1CCOC(Cl)C1 414.3, Cl-Cl in chlorine, ClCl 242.0
Formed: C-Cl in SN1CC(Cl)OC(Cl)C1 348.0, H-Cl in hydrogen chloride, Cl 431.1
ΔH = 656.3 - 779.1 = -122.8 kJ/mol

O=CC(C=CCCl)Cc1ccccc1 + water, O → OC(C=CCCl)Cc1ccccc1 + formaldehyde, C=O
Broken: C-C in O=CC(C=CCCl)Cc1ccccc1 285.7, O-H in water, O 496.4
Formed: C-O in OC(C=CCCl)Cc1ccccc1 343.8, C-H in formaldehyde, C=O 368.5
ΔH = 782.1 - 712.3 = 69.8 kJ/mol